Reaction enthalpies from bond strengths (computed, gas phase, 298.15 K, bond dissociation enthalpies in kcal/mol, from a machine-learned potential, ±0.5 kcal/mol)

C#CCOC(=O)C(N)C(C)=O + hydrogen chloride, Cl → NCl + C#CCOC(=O)CC(C)=O: ΔH 28.4 kcal/mol
  broken: N-C in C#CCOC(=O)C(N)C(C)=O 79.4, Cl-H in hydrogen chloride, Cl 103.0
  formed: N-Cl in NCl 61.3, C-H in C#CCOC(=O)CC(C)=O 92.7